Deprotonation enthalpies of C=CC=C(Cl)C(=O)S (calculated, gas phase, 298.15 K, ±0.5 kcal/mol)

ion formed: atom; deprotonation enthalpy (kcal/mol)
C=CC=C(Cl)C(=O)[S-]: S; 328.1